Relaxed molecules, calculated positions (nm). Atoms in the order of the SMILES, hydrogens last

| atom | x (nm) | y (nm) | z (nm) |
| --- | --- | --- | --- |
| C1 | -0.1290 | 0.1645 | -0.1663 |
| C2 | -0.1238 | 0.0957 | -0.0524 |
| C3 | 0.0018 | 0.0377 | 0.0043 |
| C4 | 0.0325 | 0.0956 | 0.1417 |
| C5 | 0.0827 | 0.2387 | 0.1349 |
| C6 | 0.0709 | 0.3188 | 0.2618 |
| O7 | 0.1307 | 0.2846 | 0.0338 |
| S8 | -0.0136 | -0.1427 | 0.0262 |
| C9 | -0.0345 | -0.1922 | -0.1406 |
| C10 | -0.0076 | -0.3151 | -0.1859 |
| C11 | 0.0473 | -0.4275 | -0.1043 |
| H12 | -0.2221 | 0.2047 | -0.2033 |
| H13 | -0.0394 | 0.1833 | -0.2241 |
| H14 | -0.2141 | 0.0776 | 0.0051 |
| H15 | 0.0856 | 0.0576 | -0.0621 |
| H16 | 0.1108 | 0.0373 | 0.1912 |
| H17 | -0.0553 | 0.0903 | 0.2067 |
| H18 | 0.1025 | 0.2598 | 0.3478 |
| H19 | 0.1300 | 0.4096 | 0.2541 |
| H20 | -0.0339 | 0.3450 | 0.2770 |
| H21 | -0.0763 | -0.1166 | -0.2059 |
| H22 | -0.0295 | -0.3349 | -0.2902 |
| H23 | 0.0901 | -0.3912 | -0.0109 |
| H24 | -0.0308 | -0.4996 | -0.0795 |
| H25 | 0.1245 | -0.4812 | -0.1593 |

Bonds of each atom but hydrogen, with their lengths:
C1: C2 0.1332, H12 0.1079, H13 0.1083
C2: C1 0.1332, C3 0.1495, H14 0.1086
C3: C2 0.1495, C4 0.1522, S8 0.1824, H15 0.1088
C4: C3 0.1522, C5 0.1518, H16 0.1095, H17 0.1094
C5: C4 0.1518, C6 0.1505, O7 0.1210
C6: C5 0.1505, H18 0.1090, H19 0.1086, H20 0.1091
O7: C5 0.1210
S8: C3 0.1824, C9 0.1752
C9: S8 0.1752, C10 0.1337, H21 0.1083
C10: C9 0.1337, C11 0.1494, H22 0.1084
C11: C10 0.1494, H23 0.1090, H24 0.1091, H25 0.1089

Double bonds: C1=C2, C5=O7, C9=C10

SMILES: C=C[C@@H](CC(C)=O)S/C=C\C

---

| atom | x (nm) | y (nm) | z (nm) |
| --- | --- | --- | --- |
| C1 | 0.2619 | -0.0084 | 0.1378 |
| P2 | 0.1331 | -0.1391 | 0.1272 |
| C3 | 0.0364 | -0.0964 | 0.2775 |
| C4 | 0.0260 | -0.0698 | -0.0018 |
| C5 | -0.0163 | -0.1373 | -0.1136 |
| C6 | -0.0992 | -0.0594 | -0.1982 |
| C7 | -0.1207 | 0.0683 | -0.1515 |
| Si8 | -0.2226 | 0.2002 | -0.2324 |
| S9 | -0.0376 | 0.0904 | -0.0027 |
| H10 | 0.2192 | 0.0907 | 0.1535 |
| H11 | 0.3205 | -0.0078 | 0.0461 |
| H12 | 0.3285 | -0.0319 | 0.2208 |
| H13 | 0.0120 | 0.0097 | 0.2826 |
| H14 | 0.0950 | -0.1236 | 0.3654 |
| H15 | -0.0558 | -0.1543 | 0.2789 |
| H16 | 0.0118 | -0.2397 | -0.1333 |
| H17 | -0.1419 | -0.0958 | -0.2906 |
| H18 | -0.3331 | 0.2428 | -0.1446 |
| H19 | -0.1404 | 0.3184 | -0.2643 |
| H20 | -0.2771 | 0.1426 | -0.3567 |

Bonds of each atom but hydrogen, with their lengths:
C1: P2 0.1838, H10 0.1090, H11 0.1088, H12 0.1090
P2: C1 0.1838, C3 0.1838, C4 0.1814
C3: P2 0.1838, H13 0.1090, H14 0.1091, H15 0.1089
C4: P2 0.1814, C5 0.1373, S9 0.1724
C5: C4 0.1373, C6 0.1418, H16 0.1080
C6: C5 0.1418, C7 0.1377, H17 0.1081
C7: C6 0.1377, Si8 0.1853, S9 0.1719
Si8: C7 0.1853, H18 0.1474, H19 0.1475, H20 0.1474
S9: C4 0.1724, C7 0.1719

Aromatic bonds: C4:C5, C4:S9, C5:C6, C6:C7, C7:S9

SMILES: CP(C)c1ccc([SiH3])s1

---

| atom | x (nm) | y (nm) | z (nm) |
| --- | --- | --- | --- |
| C1 | 0.2818 | -0.1151 | -0.1391 |
| C2 | 0.2552 | -0.0050 | -0.0421 |
| C3 | 0.1461 | 0.0142 | 0.0337 |
| C4 | 0.0263 | -0.0730 | 0.0377 |
| O5 | 0.0003 | -0.1546 | -0.0492 |
| C6 | -0.0663 | -0.0527 | 0.1543 |
| P7 | -0.2103 | 0.0604 | 0.1189 |
| C8 | -0.1283 | 0.2003 | 0.0318 |
| C9 | -0.2848 | -0.0241 | -0.0257 |
| H10 | 0.2816 | -0.0752 | -0.2407 |
| H11 | 0.2075 | -0.1937 | -0.1335 |
| H12 | 0.3814 | -0.1560 | -0.1217 |
| H13 | 0.3350 | 0.0676 | -0.0305 |
| H14 | 0.1456 | 0.0981 | 0.1021 |
| H15 | -0.1105 | -0.1486 | 0.1816 |
| H16 | -0.0139 | -0.0121 | 0.2408 |
| H17 | -0.0718 | 0.1693 | -0.0561 |
| H18 | -0.2064 | 0.2696 | 0.0005 |
| H19 | -0.0624 | 0.2536 | 0.1002 |
| H20 | -0.3322 | -0.1166 | 0.0067 |
| H21 | -0.3621 | 0.0410 | -0.0665 |
| H22 | -0.2119 | -0.0473 | -0.1031 |

Bonds of each atom but hydrogen, with their lengths:
C1: C2 0.1491, H10 0.1092, H11 0.1083, H12 0.1091
C2: C1 0.1491, C3 0.1342, H13 0.1085
C3: C2 0.1342, C4 0.1482, H14 0.1082
C4: C3 0.1482, O5 0.1220, C6 0.1503
O5: C4 0.1220
C6: C4 0.1503, P7 0.1865, H15 0.1091, H16 0.1090
P7: C6 0.1865, C8 0.1841, C9 0.1833
C8: P7 0.1841, H17 0.1090, H18 0.1090, H19 0.1089
C9: P7 0.1833, H20 0.1089, H21 0.1090, H22 0.1088

Double bonds: C2=C3, C4=O5

SMILES: C/C=C\C(=O)CP(C)C

---

| atom | x (nm) | y (nm) | z (nm) |
| --- | --- | --- | --- |
| N1 | 0.3857 | -0.0085 | -0.0323 |
| C2 | 0.2643 | 0.0148 | -0.0888 |
| O3 | 0.2518 | 0.0505 | -0.2045 |
| C4 | 0.1482 | -0.0076 | 0.0016 |
| C5 | 0.0237 | 0.0121 | -0.0435 |
| C6 | -0.0944 | -0.0075 | 0.0379 |
| C7 | -0.2180 | 0.0122 | -0.0090 |
| C8 | -0.3401 | -0.0077 | 0.0739 |
| F9 | -0.4117 | 0.1053 | 0.0826 |
| F10 | -0.3124 | -0.0469 | 0.1986 |
| F11 | -0.4206 | -0.1002 | 0.0199 |
| H12 | 0.4677 | 0.0077 | -0.0876 |
| H13 | 0.3955 | -0.0333 | 0.0642 |
| H14 | 0.1661 | -0.0399 | 0.1035 |
| H15 | 0.0117 | 0.0444 | -0.1463 |
| H16 | -0.0808 | -0.0395 | 0.1405 |
| H17 | -0.2366 | 0.0441 | -0.1107 |

Bonds of each atom but hydrogen, with their lengths:
N1: C2 0.1359, H12 0.1002, H13 0.1001
C2: N1 0.1359, O3 0.1217, C4 0.1488
O3: C2 0.1217
C4: C2 0.1488, C5 0.1339, H14 0.1084
C5: C4 0.1339, C6 0.1448, H15 0.1084
C6: C5 0.1448, C7 0.1337, H16 0.1083
C7: C6 0.1337, C8 0.1489, H17 0.1082
C8: C7 0.1489, F9 0.1341, F10 0.1336, F11 0.1340
F9: C8 0.1341
F10: C8 0.1336
F11: C8 0.1340

Double bonds: C2=O3, C4=C5, C6=C7

SMILES: NC(=O)/C=C/C=C/C(F)(F)F

---

| atom | x (nm) | y (nm) | z (nm) |
| --- | --- | --- | --- |
| F1 | 0.1885 | -0.0217 | -0.1809 |
| C2 | 0.1495 | -0.0856 | -0.0638 |
| C3 | 0.1291 | 0.0160 | 0.0438 |
| N4 | 0.0304 | -0.0219 | 0.1460 |
| C5 | 0.0017 | 0.0906 | 0.0562 |
| C6 | -0.1104 | 0.0744 | -0.0401 |
| C7 | -0.1966 | -0.0433 | -0.0393 |
| O8 | -0.2414 | 0.0803 | 0.0169 |
| H9 | 0.0574 | -0.1398 | -0.0834 |
| H10 | 0.2283 | -0.1560 | -0.0372 |
| H11 | 0.2186 | 0.0673 | 0.0766 |
| H12 | 0.0590 | 0.0123 | 0.2368 |
| H13 | 0.0096 | 0.1901 | 0.0984 |
| H14 | -0.1003 | 0.1305 | -0.1325 |
| H15 | -0.1765 | -0.1210 | 0.0332 |
| H16 | -0.2469 | -0.0725 | -0.1306 |

Bonds of each atom but hydrogen, with their lengths:
F1: C2 0.1390
C2: F1 0.1390, C3 0.1494, H9 0.1086, H10 0.1090
C3: C2 0.1494, N4 0.1470, C5 0.1482, H11 0.1082
N4: C3 0.1470, C5 0.1468, H12 0.1012
C5: C3 0.1482, N4 0.1468, C6 0.1487, H13 0.1084
C6: C5 0.1487, C7 0.1459, O8 0.1430, H14 0.1086
C7: C6 0.1459, O8 0.1430, H15 0.1082, H16 0.1083
O8: C6 0.1430, C7 0.1430

SMILES: FC[C@@H]1N[C@@H]1[C@H]1CO1

---

| atom | x (nm) | y (nm) | z (nm) |
| --- | --- | --- | --- |
| C1 | -0.4199 | 0.0870 | -0.0466 |
| O2 | -0.3147 | 0.0033 | 0.0033 |
| P3 | -0.1709 | 0.0220 | -0.0572 |
| O4 | -0.1236 | 0.1598 | -0.0676 |
| O5 | -0.1832 | -0.0551 | -0.1939 |
| C6 | -0.0746 | -0.0450 | -0.2869 |
| O7 | -0.0823 | -0.0735 | 0.0298 |
| C8 | -0.0103 | -0.0229 | 0.1458 |
| C9 | -0.1036 | -0.0189 | 0.2649 |
| C10 | 0.1071 | -0.1163 | 0.1666 |
| C11 | 0.2071 | -0.1183 | 0.0514 |
| C12 | 0.2839 | 0.0102 | 0.0352 |
| C13 | 0.3465 | 0.0422 | -0.0975 |
| C14 | 0.2287 | 0.1222 | -0.0488 |
| H15 | -0.5051 | 0.0713 | 0.0185 |
| H16 | -0.3892 | 0.1912 | -0.0442 |
| H17 | -0.4453 | 0.0579 | -0.1483 |
| H18 | -0.0471 | 0.0593 | -0.3014 |
| H19 | 0.0111 | -0.1013 | -0.2503 |
| H20 | -0.1095 | -0.0879 | -0.3800 |
| H21 | 0.0243 | 0.0775 | 0.1212 |
| H22 | -0.1880 | 0.0470 | 0.2461 |
| H23 | -0.0499 | 0.0178 | 0.3522 |
| H24 | -0.1416 | -0.1188 | 0.2864 |
| H25 | 0.0676 | -0.2167 | 0.1836 |
| H26 | 0.1578 | -0.0859 | 0.2586 |
| H27 | 0.1542 | -0.1407 | -0.0417 |
| H28 | 0.2775 | -0.2003 | 0.0676 |
| H29 | 0.3407 | 0.0405 | 0.1224 |
| H30 | 0.3296 | -0.0281 | -0.1778 |
| H31 | 0.4433 | 0.0899 | -0.0986 |
| H32 | 0.2468 | 0.2236 | -0.0164 |
| H33 | 0.1330 | 0.1074 | -0.0965 |

Bonds of each atom but hydrogen, with their lengths:
C1: O2 0.1434, H15 0.1084, H16 0.1087, H17 0.1088
O2: C1 0.1434, P3 0.1571
P3: O2 0.1571, O4 0.1461, O5 0.1574, O7 0.1566
O4: P3 0.1461
O5: P3 0.1574, C6 0.1433
C6: O5 0.1433, H18 0.1088, H19 0.1089, H20 0.1083
O7: P3 0.1566, C8 0.1456
C8: O7 0.1456, C9 0.1513, C10 0.1515, H21 0.1090
C9: C8 0.1513, H22 0.1087, H23 0.1089, H24 0.1090
C10: C8 0.1515, C11 0.1526, H25 0.1092, H26 0.1094
C11: C10 0.1526, C12 0.1506, H27 0.1094, H28 0.1093
C12: C11 0.1506, C13 0.1502, C14 0.1505, H29 0.1084
C13: C12 0.1502, C14 0.1505, H30 0.1081, H31 0.1079
C14: C12 0.1505, C13 0.1505, H32 0.1080, H33 0.1079

Double bond: P3=O4

SMILES: COP(=O)(OC)O[C@@H](C)CCC1CC1

---

| atom | x (nm) | y (nm) | z (nm) |
| --- | --- | --- | --- |
| O1 | -0.1051 | 0.1678 | 0.1410 |
| C2 | -0.0666 | 0.2077 | 0.0340 |
| O3 | -0.0173 | 0.3315 | 0.0162 |
| C4 | -0.0679 | 0.1286 | -0.0937 |
| C5 | -0.1180 | -0.0130 | -0.0713 |
| N6 | -0.0313 | -0.0880 | 0.0171 |
| C7 | 0.0754 | -0.1536 | -0.0316 |
| O8 | 0.1026 | -0.1611 | -0.1504 |
| C9 | 0.1663 | -0.2266 | 0.0654 |
| Br10 | 0.1354 | -0.1948 | 0.2543 |
| H11 | -0.0202 | 0.3749 | 0.1024 |
| H12 | 0.0330 | 0.1275 | -0.1353 |
| H13 | -0.1307 | 0.1815 | -0.1655 |
| H14 | -0.2175 | -0.0112 | -0.0273 |
| H15 | -0.1219 | -0.0655 | -0.1662 |
| H16 | -0.0400 | -0.0745 | 0.1164 |
| H17 | 0.2686 | -0.1976 | 0.0448 |
| H18 | 0.1551 | -0.3334 | 0.0494 |

Bonds of each atom but hydrogen, with their lengths:
O1: C2 0.1205
C2: O1 0.1205, O3 0.1344, C4 0.1502
O3: C2 0.1344, H11 0.0966
C4: C2 0.1502, C5 0.1519, H12 0.1091, H13 0.1091
C5: C4 0.1519, N6 0.1448, H14 0.1088, H15 0.1085
N6: C5 0.1448, C7 0.1344, H16 0.1006
C7: N6 0.1344, O8 0.1221, C9 0.1517
O8: C7 0.1221
C9: C7 0.1517, Br10 0.1940, H17 0.1083, H18 0.1086
Br10: C9 0.1940

Double bonds: O1=C2, C7=O8

SMILES: O=C(O)CCNC(=O)CBr

---

| atom | x (nm) | y (nm) | z (nm) |
| --- | --- | --- | --- |
| C1 | 0.1852 | 0.0303 | 0.4043 |
| C2 | 0.0604 | 0.0495 | 0.3234 |
| O3 | -0.0509 | 0.0300 | 0.3674 |
| C4 | 0.0783 | 0.0937 | 0.1819 |
| N5 | -0.0405 | 0.1446 | 0.1113 |
| C6 | 0.0086 | 0.0131 | 0.0793 |
| O7 | 0.0738 | -0.0024 | -0.0414 |
| C8 | -0.0054 | -0.0273 | -0.1509 |
| C9 | -0.1438 | -0.0148 | -0.1505 |
| C10 | -0.2145 | -0.0427 | -0.2673 |
| C11 | -0.1483 | -0.0818 | -0.3829 |
| C12 | -0.0095 | -0.0931 | -0.3818 |
| C13 | 0.0621 | -0.0661 | -0.2663 |
| H14 | 0.1614 | -0.0144 | 0.5002 |
| H15 | 0.2332 | 0.1271 | 0.4196 |
| H16 | 0.2559 | -0.0321 | 0.3496 |
| H17 | 0.1719 | 0.1399 | 0.1539 |
| H18 | -0.1191 | 0.1354 | 0.1755 |
| H19 | -0.0493 | -0.0729 | 0.1115 |
| H20 | -0.1962 | 0.0181 | -0.0621 |
| H21 | -0.3221 | -0.0329 | -0.2672 |
| H22 | -0.2041 | -0.1029 | -0.4730 |
| H23 | 0.0432 | -0.1233 | -0.4711 |
| H24 | 0.1697 | -0.0746 | -0.2632 |

Bonds of each atom but hydrogen, with their lengths:
C1: C2 0.1500, H14 0.1084, H15 0.1091, H16 0.1090
C2: C1 0.1500, O3 0.1213, C4 0.1493
O3: C2 0.1213
C4: C2 0.1493, N5 0.1473, C6 0.1479, H17 0.1081
N5: C4 0.1473, C6 0.1440, H18 0.1019
C6: C4 0.1479, N5 0.1440, O7 0.1381, H19 0.1086
O7: C6 0.1381, C8 0.1374
C8: O7 0.1374, C9 0.1390, C13 0.1392
C9: C8 0.1390, C10 0.1394, H20 0.1079
C10: C9 0.1394, C11 0.1388, H21 0.1080
C11: C10 0.1388, C12 0.1393, H22 0.1081
C12: C11 0.1393, C13 0.1385, H23 0.1080
C13: C8 0.1392, C12 0.1385, H24 0.1080

Double bond: C2=O3
Aromatic bonds: C8:C9, C8:C13, C9:C10, C10:C11, C11:C12, C12:C13

SMILES: CC(=O)[C@@H]1N[C@H]1Oc1ccccc1